Torsional profiles (computed, isolated molecules, the rest relaxed at each angle, atoms numbered as in the SMILES, hydrogens last, machine-learned potential, ±0.4 kJ/mol)

CB(C)C[Si](C)(C)C

C1-B2-C4-Si5 angle (degrees)  relative energy (kJ/mol)
0                             24.7
30                            17.2
60                            4.5
90                            0.0
120                           4.8
150                           16.0
180                           24.7
210                           16.0
240                           4.8
270                           0.0
300                           4.5
330                           17.2

C=C[C@@H]([SiH3])OC#N

C2-C3-O5-C6 angle (degrees)  relative energy (kJ/mol)
0                            8.0
30                           4.0
60                           0.0
90                           2.3
120                          5.8
150                          4.5
180                          5.0
210                          7.8
240                          8.3
270                          5.4
300                          4.0
330                          6.5

S=Cc1ccccc1

S1-C2-C3-C4 angle (degrees)  relative energy (kJ/mol)
0                            0.0
30                           5.3
60                           20.4
90                           31.6
120                          20.1
150                          5.2
180                          0.0
210                          5.2
240                          20.1
270                          31.6
300                          20.4
330                          5.3

C[C@@](N)(C#N)c1ccco1

C1-C2-C6-C7 angle (degrees)  relative energy (kJ/mol)
0                            3.0
30                           6.9
60                           15.4
90                           9.4
120                          5.1
150                          8.0
180                          12.0
210                          3.5
240                          0.0
270                          3.8
300                          10.7
330                          6.0

CC(=N)[C@@H]1CO1

C1-C2-C4-C5 angle (degrees)  relative energy (kJ/mol)
0                            7.3
30                           0.3
60                           1.3
90                           8.9
120                          10.7
150                          9.4
180                          11.1
210                          12.1
240                          13.5
270                          17.8
300                          24.6
330                          21.2

COC(=O)[C@@H]1CCCC1=O

O2-C3-C5-C6 angle (degrees)  relative energy (kJ/mol)
0                            12.1
30                           6.8
60                           4.2
90                           5.2
120                          7.0
150                          6.8
180                          2.3
210                          0.0
240                          2.2
270                          3.7
300                          8.2
330                          13.2